Proton affinities (calculated, gas phase, 298.15 K, ±0.7 kcal/mol)

C=CCC(=O)NC(Sc1cccc(C#N)c1)c1nc(Cl)ns1

{"ion_formed": "C=CCC(=[OH+])NC(Sc1cccc(C#N)c1)c1nc(Cl)ns1", "atom": "O", "proton_affinity_kcal_per_mol": 212.6}
{"ion_formed": "C=CCC(=O)NC(Sc1cccc(C#N)c1)c1[nH+]c(Cl)ns1", "atom": "N", "proton_affinity_kcal_per_mol": 212.2}
{"ion_formed": "C=CCC(=O)NC(Sc1cccc(C#N)c1)c1nc(Cl)[nH+]s1", "atom": "N", "proton_affinity_kcal_per_mol": 206.8}
{"ion_formed": "C=CCC(=O)NC(Sc1cccc(C#[NH+])c1)c1nc(Cl)ns1", "atom": "N", "proton_affinity_kcal_per_mol": 194.8}
{"ion_formed": "C=CCC(=O)NC([SH+]c1cccc(C#N)c1)c1nc(Cl)ns1", "atom": "S", "proton_affinity_kcal_per_mol": 193.1}

C=CCC(=O)OC(=O)c1nnc(N)c(Br)c1[N+](=O)[O-]

{"ion_formed": "C=CCC(=O)OC(=O)c1[nH+]nc(N)c(Br)c1[N+](=O)[O-]", "atom": "N", "proton_affinity_kcal_per_mol": 216.3}
{"ion_formed": "C=CCC(=O)OC(=O)c1n[nH+]c(N)c(Br)c1[N+](=O)[O-]", "atom": "N", "proton_affinity_kcal_per_mol": 210.9}
{"ion_formed": "C=CCC(=O)OC(=[OH+])c1nnc(N)c(Br)c1[N+](=O)[O-]", "atom": "O", "proton_affinity_kcal_per_mol": 203.2}
{"ion_formed": "C=CCC(=[OH+])OC(=O)c1nnc(N)c(Br)c1[N+](=O)[O-]", "atom": "O", "proton_affinity_kcal_per_mol": 202.8}
{"ion_formed": "C=CCC(=O)OC(=O)c1nnc([NH3+])c(Br)c1[N+](=O)[O-]", "atom": "N", "proton_affinity_kcal_per_mol": 189.3}

C=CCC(=O)c1ccncc1C(=O)OC

{"ion_formed": "C=CCC(=O)c1cc[nH+]cc1C(=O)OC", "atom": "N", "proton_affinity_kcal_per_mol": 219.9}
{"ion_formed": "C=CCC(=O)c1ccncc1C(=[OH+])OC", "atom": "O", "proton_affinity_kcal_per_mol": 213.2}

C=CCC(C)(C)C1CCC(S)(P(C)CCO)CN1

{"ion_formed": "C=CCC(C)(C)C1CCC(S)([PH+](C)CCO)CN1", "atom": "P", "proton_affinity_kcal_per_mol": 236.6}
{"ion_formed": "C=CCC(C)(C)C1CCC(S)(P(C)CCO)C[NH2+]1", "atom": "N", "proton_affinity_kcal_per_mol": 235.4}

C=CCC(C)(C)CC(C)(C)c1c(C=C)sc2ncnnc12

{"ion_formed": "C=CCC(C)(C)CC(C)(C)c1c(C=C)sc2ncn[nH+]c12", "atom": "N", "proton_affinity_kcal_per_mol": 224.1}
{"ion_formed": "C=CCC(C)(C)CC(C)(C)c1c(C=C)sc2nc[nH+]nc12", "atom": "N", "proton_affinity_kcal_per_mol": 223.4}
{"ion_formed": "C=CCC(C)(C)CC(C)(C)c1c(C=C)sc2[nH+]cnnc12", "atom": "N", "proton_affinity_kcal_per_mol": 210.6}

C=CCC(C)(CC(Cl)Sc1ccc[nH]1)c1cncnn1

{"ion_formed": "C=CCC(C)(CC(Cl)Sc1ccc[nH]1)c1cncn[nH+]1", "atom": "N", "proton_affinity_kcal_per_mol": 223.5}
{"ion_formed": "C=CCC(C)(CC(Cl)Sc1ccc[nH]1)c1cnc[nH+]n1", "atom": "N", "proton_affinity_kcal_per_mol": 217.7}
{"ion_formed": "C=CCC(C)(CC(Cl)Sc1ccc[nH]1)c1c[nH+]cnn1", "atom": "N", "proton_affinity_kcal_per_mol": 210.4}
{"ion_formed": "C=CCC(C)(CC(Cl)[SH+]c1ccc[nH]1)c1cncnn1", "atom": "S", "proton_affinity_kcal_per_mol": 207.9}

C=CCN(c1cnns1)c1c(C)cncc1NC

{"ion_formed": "C=CCN(c1cnns1)c1c(C)c[nH+]cc1NC", "atom": "N", "proton_affinity_kcal_per_mol": 229.9}
{"ion_formed": "C=CCN(c1c[nH+]ns1)c1c(C)cncc1NC", "atom": "N", "proton_affinity_kcal_per_mol": 222.8}
{"ion_formed": "C=CCN(c1cn[nH+]s1)c1c(C)cncc1NC", "atom": "N", "proton_affinity_kcal_per_mol": 222.7}
{"ion_formed": "C=CCN(c1cnns1)c1c(C)cncc1[NH2+]C", "atom": "N", "proton_affinity_kcal_per_mol": 214.3}
{"ion_formed": "C=CC[NH+](c1cnns1)c1c(C)cncc1NC", "atom": "N", "proton_affinity_kcal_per_mol": 204.9}

C=CCN1CC(C)NC1SC1(CCCc2ccccc2)CCCC1

{"ion_formed": "C=CC[NH+]1CC(C)NC1SC1(CCCc2ccccc2)CCCC1", "atom": "N", "proton_affinity_kcal_per_mol": 239.7}
{"ion_formed": "C=CCN1CC(C)[NH2+]C1SC1(CCCc2ccccc2)CCCC1", "atom": "N", "proton_affinity_kcal_per_mol": 238.5}

C=CCOC(=O)N1CC(N(C)CS(C)(=O)=O)CC1CCO

{"ion_formed": "C=CCOC(=[OH+])N1CC(N(C)CS(C)(=O)=O)CC1CCO", "atom": "O", "proton_affinity_kcal_per_mol": 227.2}
{"ion_formed": "C=CCOC(=O)N1CC([NH+](C)CS(C)(=O)=O)CC1CCO", "atom": "N", "proton_affinity_kcal_per_mol": 223.8}
{"ion_formed": "C=CC[OH+]C(=O)N1CC(N(C)CS(C)(=O)=O)CC1CCO", "atom": "O", "proton_affinity_kcal_per_mol": 203.9}
{"ion_formed": "C=CCOC(=O)N1CC(N(C)CS(C)(=O)=[OH+])CC1CCO", "atom": "O", "proton_affinity_kcal_per_mol": 202.6}

C=CCOC1CCO1

{"ion_formed": "C=CC[OH+]C1CCO1", "atom": "O", "proton_affinity_kcal_per_mol": 196.3}